**Bond dissociation enthalpies, computed (isolated molecules, 298.15 K, ±2 kJ/mol)**

CSC1CCCC(Cc2ccccc2)C1:

bond: radicals formed; bond dissociation enthalpy (kJ/mol)
C-S: C[S] + [CH]1CCCC(Cc2ccccc2)C1; 304
C-S: [CH3] + [S]C1CCCC(Cc2ccccc2)C1; 308
C-C: CSC1C[CH]CCC1 + [CH2]c1ccccc1; 324
C-H: CSC1CCCC([CH]c2ccccc2)C1 + [H]; 369
C-H: CS[C]1CCCC(Cc2ccccc2)C1 + [H]; 385
C-H: [CH2]SC1CCCC(Cc2ccccc2)C1 + [H]; 390
C-H: CSC1CCC[C](Cc2ccccc2)C1 + [H]; 407
C-H: CSC1[CH]C(Cc2ccccc2)CCC1 + [H]; 410
C-H: CSC1[CH]CCC(Cc2ccccc2)C1 + [H]; 411
C-H: CSC1C[CH]CC(Cc2ccccc2)C1 + [H]; 414
C-H: CSC1CC[CH]C(Cc2ccccc2)C1 + [H]; 416
C-C: [CH2]C1CCCC(SC)C1 + [c]1ccccc1; 433
C-H: CSC1CCCC(Cc2c[c]ccc2)C1 + [H]; 469
C-H: CSC1CCCC(Cc2[c]cccc2)C1 + [H]; 470
C-H: CSC1CCCC(Cc2cc[c]cc2)C1 + [H]; 473

CSC1CCCC(Cl)C1:

C-S: C[S] + ClC1C[CH]CCC1; 302
C-S: [CH3] + [S]C1CCCC(Cl)C1; 309
C-Cl: CSC1C[CH]CCC1 + [Cl]; 359
C-H: CS[C]1CCCC(Cl)C1 + [H]; 386
C-H: [CH2]SC1CCCC(Cl)C1 + [H]; 392
C-H: CSC1CCC[C](Cl)C1 + [H]; 404
C-H: CSC1[CH]CCC(Cl)C1 + [H]; 411
C-H: CSC1[CH]C(Cl)CCC1 + [H]; 414
C-H: CSC1C[CH]CC(Cl)C1 + [H]; 416
C-H: CSC1CC[CH]C(Cl)C1 + [H]; 421

CSC1CCCC(N(C)C)C1:

C-S: [CH3] + CN(C)C1CCCC([S])C1; 295
C-S: C[S] + CN(C)C1C[CH]CCC1; 304
C-N: C[N]C1CCCC(SC)C1 + [CH3]; 320
C-N: CSC1C[CH]CCC1 + C[N]C; 324
C-H: [CH2]N(C)C1CCCC(SC)C1 + [H]; 381
C-H: CSC1CCC[C](N(C)C)C1 + [H]; 385
C-H: CS[C]1CCCC(N(C)C)C1 + [H]; 386
C-H: [CH2]SC1CCCC(N(C)C)C1 + [H]; 390
C-H: CSC1[CH]C(N(C)C)CCC1 + [H]; 410
C-H: CSC1C[CH]CC(N(C)C)C1 + [H]; 413
C-H: CSC1[CH]CCC(N(C)C)C1 + [H]; 414
C-H: CSC1CC[CH]C(N(C)C)C1 + [H]; 414

CSC1CCCC(OC(C)=O)C1:

C-S: C[S] + CC(=O)OC1C[CH]CCC1; 304
C-S: [CH3] + CC(=O)OC1CCCC([S])C1; 310
C-O: CSC1C[CH]CCC1 + CC([O])=O; 380
C-H: CS[C]1CCCC(OC(C)=O)C1 + [H]; 386
C-H: [CH2]SC1CCCC(OC(C)=O)C1 + [H]; 391
C-C: CSC1CCCC(O[C]=O)C1 + [CH3]; 393
C-H: [CH2]C(=O)OC1CCCC(SC)C1 + [H]; 413
C-H: CSC1[CH]CCC(OC(C)=O)C1 + [H]; 413
C-H: CSC1C[CH]CC(OC(C)=O)C1 + [H]; 414
C-H: CSC1CCC[C](OC(C)=O)C1 + [H]; 416
C-O: CSC1CCCC([O])C1 + C[C]=O; 419
C-H: CSC1CC[CH]C(OC(C)=O)C1 + [H]; 419
C-H: CSC1[CH]C(OC(C)=O)CCC1 + [H]; 421

CSC1CCCC(OS(=O)(=O)O)C1:

C-S: C[S] + O=S(=O)(O)OC1C[CH]CCC1; 303
C-S: [CH3] + O=S(=O)(O)OC1CCCC([S])C1; 310
O-S: CSC1CCCC([O])C1 + O=[S](=O)O; 358
C-H: CS[C]1CCCC(OS(=O)(=O)O)C1 + [H]; 384
C-O: CSC1C[CH]CCC1 + [O]S(=O)(=O)O; 389
O-S: CSC1CCCC(O[S](=O)=O)C1 + [OH]; 390
C-H: [CH2]SC1CCCC(OS(=O)(=O)O)C1 + [H]; 392
C-H: CSC1C[CH]CC(OS(=O)(=O)O)C1 + [H]; 415
C-H: CSC1CCC[C](OS(=O)(=O)O)C1 + [H]; 417
C-H: CSC1[CH]CCC(OS(=O)(=O)O)C1 + [H]; 418
C-H: CSC1CC[CH]C(OS(=O)(=O)O)C1 + [H]; 419
C-H: CSC1[CH]C(OS(=O)(=O)O)CCC1 + [H]; 421
O-H: CSC1CCCC(OS([O])(=O)=O)C1 + [H]; 456

ClC1CCCC(C2CC2)C1:

C-Cl: [Cl] + [CH]1CCCC(C2CC2)C1; 361
C-H: ClC1CCC[C](C2CC2)C1 + [H]; 402
C-H: Cl[C]1CCCC(C2CC2)C1 + [H]; 404
C-C: ClC1C[CH]CCC1 + [CH]1CC1; 411
C-H: ClC1[CH]C(C2CC2)CCC1 + [H]; 412
C-H: ClC1C[CH]CC(C2CC2)C1 + [H]; 414
C-H: ClC1CC[CH]C(C2CC2)C1 + [H]; 416
C-H: ClC1[CH]CCC(C2CC2)C1 + [H]; 422
C-H: ClC1CCCC([C]2CC2)C1 + [H]; 446
C-H: ClC1CCCC(C2[CH]C2)C1 + [H]; 456